Conformers of C=C(C)c1cccc(/C=C\C)c1 (calculated, isolated molecules, atoms numbered as in the SMILES, hydrogens last, machine-learned potential, ±0.1 kcal/mol)

conformer,shape,ΔE (kcal/mol)
1,C1-C2-C4-C5 155°; C7-C8-C9-C10 -143°,0.00
2,C1-C2-C4-C5 26°; C7-C8-C9-C10 143°,0.09
3,C1-C2-C4-C5 -30°; C7-C8-C9-C10 143°,0.12
4,C1-C2-C4-C5 -150°; C7-C8-C9-C10 -142°,0.16
5,C1-C2-C4-C5 152°; C7-C8-C9-C10 39°,0.30